Conformers (computed, isolated molecules, atoms numbered as in the SMILES, hydrogens last, from a machine-learned potential, ±0.1 kcal/mol):

**CC[C@@H]1CC[C@@H](CC2CCCC2)[C@@H](/C=C/[C@H]2CCSC2)CC1**

| conformer | shape | ΔE (kcal/mol) |
| --- | --- | --- |
| 1 | C1-C2-C3-C4 -58°; C5-C6-C7-C8 -63°; C6-C7-C8-C9 -63°; C6-C13-C14-C15 125°; C14-C15-C16-C17 121° | 0.00 |
| 2 | C1-C2-C3-C4 -162°; C5-C6-C7-C8 -62°; C6-C7-C8-C9 -63°; C6-C13-C14-C15 126°; C14-C15-C16-C17 123° | 0.26 |
| 3 | C1-C2-C3-C4 -164°; C5-C6-C7-C8 -69°; C6-C7-C8-C9 -177°; C6-C13-C14-C15 -126°; C14-C15-C16-C17 123° | 0.99 |
| 4 | C1-C2-C3-C4 -162°; C5-C6-C7-C8 -76°; C6-C7-C8-C9 -164°; C6-C13-C14-C15 122°; C14-C15-C16-C17 119° | 1.71 |
| 5 | C1-C2-C3-C4 73°; C5-C6-C7-C8 -166°; C6-C7-C8-C9 174°; C6-C13-C14-C15 124°; C14-C15-C16-C17 116° | 1.86 |

**CC[C@@H]1CC[C@@H](CC2CCCC2)[C@H](/C=C/[C@@H]2CCSC2)CC1**

| conformer | shape | ΔE (kcal/mol) |
| --- | --- | --- |
| 1 | C1-C2-C3-C4 -68°; C5-C6-C7-C8 -166°; C6-C7-C8-C9 63°; C6-C13-C14-C15 125°; C14-C15-C16-C17 -11° | 0.00 |
| 2 | C1-C2-C3-C4 -177°; C5-C6-C7-C8 -55°; C6-C7-C8-C9 -177°; C6-C13-C14-C15 114°; C14-C15-C16-C17 110° | 0.05 |
| 3 | C1-C2-C3-C4 -176°; C5-C6-C7-C8 -56°; C6-C7-C8-C9 -177°; C6-C13-C14-C15 141°; C14-C15-C16-C17 -2° | 0.13 |
| 4 | C1-C2-C3-C4 -68°; C5-C6-C7-C8 -56°; C6-C7-C8-C9 -59°; C6-C13-C14-C15 121°; C14-C15-C16-C17 126° | 0.17 |
| 5 | C1-C2-C3-C4 -67°; C5-C6-C7-C8 -55°; C6-C7-C8-C9 -156°; C6-C13-C14-C15 118°; C14-C15-C16-C17 -127° | 1.07 |

**CC[C@@H]1CC[C@@H](C=O)[C@@H]1/C(=N/O)C(=O)OC**

| conformer | shape | ΔE (kcal/mol) |
| --- | --- | --- |
| 1 | C1-C2-C3-C4 -65°; C5-C6-C7-O8 115°; C6-C9-C10-N11 -11°; C10-N11-O12-H30 -179°; C9-C10-C13-O14 75° | 0.00 |
| 2 | C1-C2-C3-C4 -70°; C5-C6-C7-O8 -2°; C6-C9-C10-N11 -4°; C10-N11-O12-H30 -180°; C9-C10-C13-O14 85° | 0.04 |
| 3 | C1-C2-C3-C4 -176°; C5-C6-C7-O8 121°; C6-C9-C10-N11 126°; C10-N11-O12-H30 180°; C9-C10-C13-O14 -94° | 0.28 |
| 4 | C1-C2-C3-C4 -156°; C5-C6-C7-O8 -4°; C6-C9-C10-N11 -23°; C10-N11-O12-H30 -179°; C9-C10-C13-O14 82° | 1.65 |
| 5 | C1-C2-C3-C4 -177°; C5-C6-C7-O8 123°; C6-C9-C10-N11 -65°; C10-N11-O12-H30 179°; C9-C10-C13-O14 89° | 1.75 |

**CC[C@@H]1CC[C@@H](C=O)[C@H]1/C(=N\O)C(=O)OC**

| conformer | shape | ΔE (kcal/mol) |
| --- | --- | --- |
| 1 | C1-C2-C3-C4 -65°; C5-C6-C7-O8 170°; C6-C9-C10-N11 -131°; C10-N11-O12-H30 177°; C9-C10-C13-O14 -3° | 0.00 |
| 2 | C1-C2-C3-C4 -64°; C5-C6-C7-O8 173°; C6-C9-C10-N11 55°; C10-N11-O12-H30 -177°; C9-C10-C13-O14 -1° | 0.50 |
| 3 | C1-C2-C3-C4 -64°; C5-C6-C7-O8 -9°; C6-C9-C10-N11 -82°; C10-N11-O12-H30 -179°; C9-C10-C13-O14 -35° | 0.87 |
| 4 | C1-C2-C3-C4 56°; C5-C6-C7-O8 166°; C6-C9-C10-N11 -137°; C10-N11-O12-H30 177°; C9-C10-C13-O14 3° | 0.87 |
| 5 | C1-C2-C3-C4 -67°; C5-C6-C7-O8 117°; C6-C9-C10-N11 -78°; C10-N11-O12-H30 -177°; C9-C10-C13-O14 39° | 1.01 |

**CC[C@@H]1CC[C@H](C=O)[C@@H]1/C(=N/O)C(=O)OC**

| conformer | shape | ΔE (kcal/mol) |
| --- | --- | --- |
| 1 | C1-C2-C3-C4 -180°; C5-C6-C7-O8 -126°; C6-C9-C10-N11 -72°; C10-N11-O12-H30 -4°; C9-C10-C13-O14 -171°; hydrogen bond O12-H···O14 1.69 Å | 0.00 |
| 2 | C1-C2-C3-C4 -65°; C5-C6-C7-O8 18°; C6-C9-C10-N11 132°; C10-N11-O12-H30 -180°; C9-C10-C13-O14 -82° | 2.94 |
| 3 | C1-C2-C3-C4 -177°; C5-C6-C7-O8 37°; C6-C9-C10-N11 125°; C10-N11-O12-H30 178°; C9-C10-C13-O14 68° | 3.43 |
| 4 | C1-C2-C3-C4 -65°; C5-C6-C7-O8 -168°; C6-C9-C10-N11 128°; C10-N11-O12-H30 175°; C9-C10-C13-O14 64° | 3.53 |
| 5 | C1-C2-C3-C4 -63°; C5-C6-C7-O8 21°; C6-C9-C10-N11 -32°; C10-N11-O12-H30 -177°; C9-C10-C13-O14 91° | 3.74 |

**CC[C@H]1CC[C@@](CCC[C@@H]2[C@@H](NC)C[C@@H]2C(N)=O)(C(=O)OC)CC1**

| conformer | shape | ΔE (kcal/mol) |
| --- | --- | --- |
| 1 | C1-C2-C3-C4 64°; C5-C6-C7-C8 175°; C6-C7-C8-C9 -179°; C7-C8-C9-C10 -178°; C8-C9-C10-C11 -179°; C2 on C3 equatorial; C7 on C6 equatorial; C19 on C6 axial | 0.00 |
| 2 | C1-C2-C3-C4 63°; C5-C6-C7-C8 -67°; C6-C7-C8-C9 175°; C7-C8-C9-C10 -67°; C8-C9-C10-C11 -173°; C2 on C3 equatorial; C7 on C6 equatorial; C19 on C6 axial | 1.21 |
| 3 | C1-C2-C3-C4 173°; C5-C6-C7-C8 -55°; C6-C7-C8-C9 -168°; C7-C8-C9-C10 -59°; C8-C9-C10-C11 -69°; C2 on C3 equatorial; C7 on C6 equatorial; C19 on C6 axial | 3.19 |
| 4 | C1-C2-C3-C4 63°; C5-C6-C7-C8 -63°; C6-C7-C8-C9 179°; C7-C8-C9-C10 -177°; C8-C9-C10-C11 -180°; C2 on C3 equatorial; C7 on C6 equatorial; C19 on C6 axial | 3.67 |
| 5 | C1-C2-C3-C4 165°; C5-C6-C7-C8 59°; C6-C7-C8-C9 -175°; C7-C8-C9-C10 77°; C8-C9-C10-C11 -70° | 5.15 |